## Isomers of C4H5BrN2 (computed, gas phase, 298.15 K, ±1.4 kJ/mol)

isomer: ΔH relative to the lowest isomer listed (kJ/mol)
Cc1cc(Br)n[nH]1: 0.0
N#CC/N=C/CBr: 48.8